Calculated enthalpies of homolysis of O=C(Oc1ccccc1)C1CCCC2NCCC2CC1 (isolated molecules, 298.15 K, some bonds left out, from a machine-learned potential, ±0.7 kcal/mol)

bond,radicals formed,enthalpy of homolysis (kcal/mol)
C-O,O=[C]C1CCCC2NCCC2CC1 + [O]c1ccccc1,76.2
C-O,[O]C(=O)C1CCCC2NCCC2CC1 + [c]1ccccc1,99.8
C-H,O=C(Oc1[c]cccc1)C1CCCC2NCCC2CC1 + [H],113.6
C-H,O=C(Oc1c[c]ccc1)C1CCCC2NCCC2CC1 + [H],112.8
C-H,O=C(Oc1cc[c]cc1)C1CCCC2NCCC2CC1 + [H],113.3
C-H,O=C(Oc1ccccc1)[C]1CCCC2NCCC2CC1 + [H],87.3
C-H,O=C(Oc1ccccc1)C1[CH]CCC2NCCC2CC1 + [H],94.5
C-H,O=C(Oc1ccccc1)C1C[CH]CC2NCCC2CC1 + [H],95.9
C-H,O=C(Oc1ccccc1)C1CC[CH]C2NCCC2CC1 + [H],97.7
C-H,O=C(Oc1ccccc1)C1CCC[C]2NCCC2CC1 + [H],86.9
N-H,O=C(Oc1ccccc1)C1CCCC2[N]CCC2CC1 + [H],92.1
C-H,O=C(Oc1ccccc1)C1CCCC2N[CH]CC2CC1 + [H],91.5
C-H,O=C(Oc1ccccc1)C1CCCC2NC[CH]C2CC1 + [H],98.4
C-H,O=C(Oc1ccccc1)C1CCCC2NCC[C]2CC1 + [H],93.8
C-H,O=C(Oc1ccccc1)C1C[CH]C2CCNC2CCC1 + [H],98.1
C-H,O=C(Oc1ccccc1)C1[CH]CC2CCNC2CCC1 + [H],96.8